**Calculated isomers (isolated molecules, 298.15 K, machine-learned potential, ±0.014 eV)**

C13H16F2N2O6S

isomer                                          ΔH relative to the lowest isomer listed (eV)
COc1ccc(C(F)F)c(NC(=O)CS(=O)(=O)C/C(CO)=N/O)c1  0.004
COc1ccc(C(F)F)c(NC(=O)CS(=O)(=O)C/C(CO)=N\O)c1  0.000

C15H19N5O

isomer                                             ΔH relative to the lowest isomer listed (eV)
CN(c1ccncn1)[C@@H]1CC[C@@H]2OCc3[nH]ncc3[C@H]2C1   0.187
CN(c1ccncn1)[C@@H]1CC[C@H]2OCc3[nH]ncc3[C@H]2C1    0.105
CN(c1ccncn1)[C@@H]1CC[C@H]2OCc3[nH]ncc3[C@@H]2C1   0.025
CN(c1ccncn1)[C@@H]1CC[C@@H]2OCc3[nH]ncc3[C@@H]2C1  0.000

C18H17N3S2

isomer                                                ΔH relative to the lowest isomer listed (eV)
c1cc2c(cn1)cnc1nccc(S[C@@H]3CS[C@H]4CCC[C@@H]43)c12   0.345
c1cc2c(cn1)cnc1nccc(S[C@@H]3CS[C@@H]4CCC[C@H]43)c12   0.293
c1cc2c(cn1)cnc1nccc(S[C@@H]3CS[C@H]4CCC[C@H]43)c12    0.000
c1cc2c(cn1)cnc1nccc(S[C@@H]3CS[C@@H]4CCC[C@@H]43)c12  0.000

C19H27NO3S

isomer                                                  ΔH relative to the lowest isomer listed (eV)
CC(=O)c1ccccc1S(=O)(=O)N[C@@H]1CCCC[C@@H]2CCC[C@@H]2C1  0.103
CC(=O)c1ccccc1S(=O)(=O)N[C@@H]1CCCC[C@H]2CCC[C@H]2C1    0.031
CC(=O)c1ccccc1S(=O)(=O)N[C@@H]1CCCC[C@H]2CCC[C@@H]2C1   0.015
CC(=O)c1ccccc1S(=O)(=O)N[C@@H]1CCCC[C@@H]2CCC[C@H]2C1   0.000

C11H20ClF2N5OS

isomer                                                                ΔH relative to the lowest isomer listed (eV)
C[C@@H](Cl)N1[C@@H](F)C[C@@H](NO)[C@H]2NC[C@@]3(F)[C@H](NN)CS[C@]213  0.113
C[C@@H](Cl)N1[C@H](F)C[C@@H](NO)[C@H]2NC[C@@]3(F)[C@@H](NN)CS[C@]213  0.019
C[C@@H](Cl)N1[C@H](F)C[C@@H](NO)[C@H]2NC[C@@]3(F)[C@H](NN)CS[C@]213   0.014
C[C@@H](Cl)N1[C@H](F)C[C@H](NO)[C@@H]2NC[C@@]3(F)[C@@H](NN)CS[C@]213  0.000

C13H15NO2

isomer                              ΔH relative to the lowest isomer listed (eV)
CC(=O)C/C=C/[C@@H](C=O)c1ccc(N)cc1  0.014
CC(=O)C/C=C\[C@@H](C=O)c1ccc(N)cc1  0.000